# Calculated enthalpies of isomers (gas phase, 298.15 K)

## C11H10O3 (±0.6 kcal/mol)

isomer	ΔH relative to the lowest isomer listed (kcal/mol)
O=CC/C=C/c1cccc(C(=O)O)c1	0.0
C#CCOC(=O)c1cccc(CO)c1	39.6
C#CCOC(=O)c1cccc(OC)c1	45.3

## C11H13NO3 (±0.7 kcal/mol)

isomer	ΔH relative to the lowest isomer listed (kcal/mol)
CCOC(=O)c1cccc(NC(C)=O)c1	0.0
Nc1ccc(CC(=O)CCC(=O)O)cc1	2.5
COC(=O)CC(=O)Nc1cccc(C)c1	3.0
CCNC(=O)c1cccc(C(=O)OC)c1	3.6
CC(=O)CNC(=O)OCc1ccccc1	9.3
CC(=O)OCOC(=N)Cc1ccccc1	18.7
CC(=O)COc1cccc(NC(C)=O)c1	20.1
COC(=O)c1cc(C=O)cc(N(C)C)c1	28.5
Cc1ccc(/C(CCC(=O)O)=N/O)cc1	37.2
CC(=O)O/C=C\OCc1ccc(N)cc1	38.9
COC(=O)C/C(=N\O)c1ccc(C)cc1	48.8
O=C(CCO)O/N=C/Cc1ccccc1	56.2

## C10H17NO (±0.2 kcal/mol)

isomer	ΔH relative to the lowest isomer listed (kcal/mol)
C1CC[C@H]2[C@H](C1)C[C@H]1NCO[C@@H]21	0.0
C1CC[C@H]2[C@H](C1)C[C@@H]1NCO[C@H]21	1.5
C1CC[C@H]2[C@H](C1)C[C@H]1NCO[C@H]21	17.9
C1CC[C@H]2[C@@H](C1)C[C@H]1NCO[C@H]21	17.9

## C12H17N3O2 (±0.7 kcal/mol)

isomer	ΔH relative to the lowest isomer listed (kcal/mol)
CO/C(Cc1ccc(N)cc1)=N/CNC(C)=O	0.0
CN(CC(N)=O)CC(=O)c1ccccc1CN	3.5
O=C(OC[C@]12CCCC[C@H]1CC2)c1nc[nH]n1	18.7
CN[C@H]1CCCC[C@@H]1C(=O)Oc1cccnn1	24.9
C(=C\[C@]12CCOC[C@@H]1CCCO2)/c1c[nH]nn1	48.0
C#CNC#C[C@H]1CNC[C@H]([C@H](N)C(=O)OC)C1	96.4

## C5H13OP (±0.3 kcal/mol)

isomer	ΔH relative to the lowest isomer listed (kcal/mol)
CC(C)P(C)(C)=O	0.0
C[C@H](O)CP(C)C	35.0
CCOCP(C)C	47.9
COCCP(C)C	49.0

## C5H9BF2O3S (±0.2 kcal/mol)

isomer	ΔH relative to the lowest isomer listed (kcal/mol)
C[C@]1(B(O)O)[C@H](F)S[C@H](O)[C@H]1F	0.0
C[C@]1(B(O)O)[C@@H](F)S[C@@H](O)[C@H]1F	0.2
C[C@]1(B(O)O)[C@@H](F)S[C@H](O)[C@@H]1F	1.1
C[C@]1(B(O)O)[C@@H](F)S[C@H](O)[C@H]1F	1.3

## C7H10OS (±0.19 kcal/mol)

isomer	ΔH relative to the lowest isomer listed (kcal/mol)
C=C(C)[C@H](C=O)/C=C\S	0.0
C=C(C)[C@H](C=O)/C=C/S	1.3

## C4H9PS (±0.16 kcal/mol)

isomer	ΔH relative to the lowest isomer listed (kcal/mol)
CP(C)/C=C\S	0.0
CP(C)/C=C/S	0.1